Calculated bond strengths (gas phase, 298.15 K, ±1.8 kJ/mol)

N#CCCO:

| bond | radicals formed | bond dissociation enthalpy (kJ/mol) |
| --- | --- | --- |
| C-C | [CH2]C#N + [CH2]O | 337.3 |
| C-H | N#C[CH]CO + [H] (hydrogen atom) | 396.7 |
| C-O | [CH2]CC#N + [OH] (hydroxyl radical) | 400.0 |
| C-H | N#CC[CH]O + [H] (hydrogen atom) | 403.6 |
| O-H | N#CCC[O] + [H] (hydrogen atom) | 445.3 |
| C-C | [C]#N + [CH2]CO | 508.2 |

Sc1cc(Cl)ccc1Cl:

| bond | radicals formed | bond dissociation enthalpy (kJ/mol) |
| --- | --- | --- |
| S-H | [S]c1cc(Cl)ccc1Cl + [H] (hydrogen atom) | 347.1 |
| C-S | [SH] (sulfanyl radical) + Clc1[c]cc(Cl)cc1 | 373.9 |
| C-Cl | Sc1c[c]ccc1Cl + [Cl] (chlorine atom) | 404.6 |
| C-Cl | Sc1[c]ccc(Cl)c1 + [Cl] (chlorine atom) | 406.3 |
| C-H | Sc1cc(Cl)c[c]c1Cl + [H] (hydrogen atom) | 477.8 |
| C-H | Sc1[c]c(Cl)ccc1Cl + [H] (hydrogen atom) | 481.3 |
| C-H | Sc1cc(Cl)[c]cc1Cl + [H] (hydrogen atom) | 482.6 |